# Isomers (computed, isolated molecules, 298.15 K, ±1 kJ/mol)

## C11H16Si

| isomer | enthalpy above the lowest of these (kJ/mol) |
| --- | --- |
| [SiH3][C@H]1CC[C@H]1Cc1ccccc1 | 6.0 |
| [SiH3][C@H]1CC[C@@H]1Cc1ccccc1 | 0.0 |

## C13H19ClSi

| isomer | enthalpy above the lowest of these (kJ/mol) |
| --- | --- |
| C[Si](C)(C)[C@H]1CC[C@H]1c1ccc(Cl)cc1 | 3.6 |
| C[Si](C)(C)[C@H]1CC[C@@H]1c1ccc(Cl)cc1 | 0.0 |

## C12H20N6O5

| isomer | enthalpy above the lowest of these (kJ/mol) |
| --- | --- |
| O=C(NCCOc1ncon1)[C@]1(NO)CN(CO)[C@H]2NCC[C@@H]21 | 65.9 |
| O=C(NCCOc1ncon1)[C@]1(NO)CN(CO)[C@@H]2NCC[C@H]21 | 52.0 |
| O=C(NCCOc1ncon1)[C@]1(NO)CN(CO)[C@H]2NCC[C@H]21 | 2.0 |
| O=C(NCCOc1ncon1)[C@]1(NO)CN(CO)[C@@H]2NCC[C@@H]21 | 0.0 |

## C10H15NO3

| isomer | enthalpy above the lowest of these (kJ/mol) |
| --- | --- |
| C#C[C@H](O)[C@@H]1CCC[C@@H](C(=O)OC)N1 | 21.6 |
| C#C[C@H](O)[C@H]1CCC[C@H](C(=O)OC)N1 | 8.0 |
| C#C[C@H](O)[C@H]1CCC[C@@H](C(=O)OC)N1 | 4.9 |
| C#C[C@H](O)[C@@H]1CCC[C@H](C(=O)OC)N1 | 0.0 |